Computed positions (Å) and forces (kcal/mol/Å, ±0.2), a distorted molecule. Atoms in the order of the SMILES, hydrogens last

**C=C(/C=C\[S@](C)=O)[S@@](C)=O**

Energy above the relaxed shape: 3.4 kcal/mol

{"atoms": ["C", "C", "C", "C", "S", "C", "O", "S", "C", "O", "H", "H", "H", "H", "H", "H", "H", "H", "H", "H"],
 "positions": [[1.193, -0.823, 1.201], [0.073, -1.159, 0.562], [-1.148, -0.366, 0.424], [-1.202, 0.928, 0.088], [0.191, 1.902, -0.432], [0.167, 3.023, 0.976], [-0.298, 2.684, -1.59], [0.001, -2.814, -0.141], [0.029, -2.273, -1.857], [1.304, -3.46, 0.12], [2.019, -1.522, 1.225], [1.28, 0.12, 1.721], [-2.085, -0.892, 0.58], [-2.145, 1.453, -0.027], [0.382, 2.475, 1.89], [-0.812, 3.496, 1.022], [0.875, 3.71, 0.805], [0.96, -1.734, -2.023], [-0.832, -1.638, -2.057], [-0.011, -3.17, -2.47]],
 "forces": [[0.7, 0.4, 0.6], [-1.2, 0.1, -0.4], [0.8, -0.8, -0.1], [-0.2, 0.3, -0.2], [-1.2, -1.0, 0.4], [-58.2, -55.7, 14.5], [0.0, 0.3, -0.3], [-0.2, 0.2, -0.2], [0.2, -0.8, -0.3], [0.1, -0.1, 0.0], [0.0, 0.0, 0.0], [-0.1, -0.3, -0.1], [-0.2, 0.0, 0.1], [0.4, 0.0, 0.0], [-1.2, -0.9, 0.1], [-0.8, -1.4, 0.3], [61.0, 59.1, -14.9], [0.1, 0.2, -0.1], [-0.3, 0.2, 0.0], [0.0, 0.3, 0.4]]}